Distorted molecules: calculated positions (Å) and forces (kcal/mol/Å, ±0.2); atoms in the order of the SMILES, hydrogens last

## C=C/C=C(\C(=O)C=O)c1ccc([N+](=O)[O-])cc1

Energy above the relaxed shape: 15.2 kcal/mol

Positions:
C1 -1.033 -2.636 3.730
C2 -0.828 -1.373 3.132
C3 -0.540 -1.142 1.732
C4 -0.332 0.047 1.122
C5 -0.408 1.325 1.877
O6 -1.214 1.572 2.751
C7 0.660 2.387 1.611
O8 1.705 2.148 1.064
C9 -0.015 0.126 -0.318
C10 0.848 -0.792 -0.922
C11 1.114 -0.729 -2.281
C12 0.509 0.270 -3.028
N13 0.785 0.343 -4.468
O14 0.245 1.238 -5.103
O15 1.533 -0.497 -4.944
C16 -0.346 1.202 -2.464
C17 -0.604 1.122 -1.103
H18 -0.951 -3.474 2.952
H19 -1.219 -2.794 4.648
H20 -0.908 -0.523 3.792
H21 -0.472 -2.033 1.116
H22 0.412 3.370 2.042
H23 1.337 -1.543 -0.317
H24 1.783 -1.424 -2.761
H25 -0.799 1.960 -3.084
H26 -1.287 1.830 -0.653

Forces:
C1 49.8 56.7 -241.6
C2 -12.6 -46.6 49.0
C3 -2.2 -12.6 7.5
C4 -0.2 1.3 0.8
C5 -0.1 0.6 0.6
O6 0.0 0.2 -0.6
C7 0.1 -0.5 0.0
O8 -0.1 0.1 0.1
C9 -0.2 -0.3 -0.2
C10 0.3 -0.6 0.3
C11 -0.1 0.1 0.4
C12 -0.1 0.1 -0.3
N13 -1.0 1.2 -0.9
O14 0.6 -0.9 0.8
O15 0.4 -0.3 0.0
C16 -0.6 0.5 0.3
C17 0.4 0.0 -0.6
H18 -5.8 19.9 39.1
H19 -29.9 -23.2 148.1
H20 1.0 4.5 -2.6
H21 0.1 -0.3 -0.7
H22 -0.1 0.3 0.1
H23 -0.2 0.3 -0.2
H24 0.1 -0.1 -0.1
H25 0.3 -0.4 0.3
H26 -0.1 0.1 0.1

## O=C(O)c1ccc(C(=O)O)cc1

Energy above the relaxed shape: 17.3 kcal/mol

Positions:
O1 -3.237 1.522 -0.675
C2 -2.839 0.497 -0.222
O3 -3.643 -0.453 0.315
C4 -1.395 0.283 -0.090
C5 -0.879 -0.930 0.517
C6 0.476 -1.142 0.581
C7 1.400 -0.229 0.128
C8 2.855 -0.450 0.155
O9 3.249 -1.490 0.684
O10 3.564 0.465 -0.274
C11 0.899 0.933 -0.513
C12 -0.489 1.113 -0.636
H13 -4.530 -0.131 0.194
H14 -1.566 -1.683 0.861
H15 0.912 -2.009 1.002
H16 4.496 0.216 -0.141
H17 1.561 1.637 -0.949
H18 -0.838 2.048 -1.043

Forces:
O1 -27.8 23.0 -18.2
C2 8.9 0.5 22.3
O3 25.4 -2.8 -5.7
C4 11.3 -97.9 32.0
C5 -17.9 29.0 -17.9
C6 5.6 -7.3 10.3
C7 -21.8 63.1 -47.4
C8 -79.0 -130.0 82.3
O9 13.2 19.4 -16.3
O10 83.4 87.7 -45.5
C11 -16.3 -33.4 12.7
C12 33.6 52.8 -5.8
H13 -16.3 5.3 -2.0
H14 -2.3 -1.2 3.8
H15 -1.1 -22.2 10.5
H16 -6.1 1.9 -2.0
H17 9.7 12.1 -4.5
H18 -2.3 0.1 -8.6

## CN(/C=C/c1ccc(C#N)cc1)CO

Energy above the relaxed shape: 15.7 kcal/mol

Positions:
C1 2.535 -2.791 -0.202
N2 1.311 -2.279 -0.765
C3 0.706 -1.182 -0.092
C4 -0.076 -0.248 -0.603
C5 -0.788 0.720 0.188
C6 -1.267 1.947 -0.384
C7 -1.900 2.871 0.315
C8 -2.109 2.736 1.679
C9 -2.771 3.757 2.483
N10 -3.323 4.575 3.035
C11 -1.661 1.588 2.297
C12 -0.987 0.550 1.579
C13 1.335 -2.207 -2.195
O14 2.168 -1.252 -2.794
H15 3.387 -2.176 -0.355
H16 2.684 -3.784 -0.624
H17 2.418 -2.924 0.878
H18 0.831 -1.260 0.984
H19 -0.168 -0.133 -1.661
H20 -1.090 2.095 -1.478
H21 -2.228 3.811 -0.171
H22 -1.825 1.465 3.380
H23 -0.746 -0.281 2.082
H24 0.237 -2.049 -2.513
H25 1.668 -3.117 -2.574
H26 1.944 -0.366 -2.468

Forces:
C1 -15.4 -23.9 21.4
N2 -7.4 39.2 3.6
C3 24.7 -55.6 9.1
C4 -7.0 17.4 -18.1
C5 -10.6 24.9 33.5
C6 43.3 -69.3 -58.7
C7 -35.1 78.2 10.0
C8 -6.5 5.0 26.8
C9 43.3 -66.8 -59.6
N10 -36.9 56.3 41.9
C11 16.3 -34.9 13.8
C12 -45.2 102.7 -44.1
C13 -66.1 30.8 -2.4
O14 6.9 19.0 7.6
H15 18.7 13.7 -8.8
H16 6.3 1.7 -0.3
H17 -1.7 1.1 -3.3
H18 2.3 2.4 -2.3
H19 -2.2 -0.6 -13.0
H20 -4.6 -2.5 24.4
H21 4.3 -17.5 7.0
H22 2.4 0.8 -15.6
H23 22.8 -67.7 36.5
H24 35.9 -5.6 6.8
H25 10.9 -36.7 -13.0
H26 0.8 -12.1 -3.4